Computed electron affinities of radicals (gas phase, 298.15 K, ±0.5 kcal/mol)

{"radical": "C#CC[C](C=O)OC", "anion": "C#CC[C-](C=O)OC", "electron_affinity_kcal_per_mol": 37.5}
{"radical": "C#C[C](C)C=O", "anion": "C#C[C-](C)C=O", "electron_affinity_kcal_per_mol": 46.8}
{"radical": "C#CC[C](C=O)c1ccc(OC)cc1", "anion": "C#CC[C-](C=O)c1ccc(OC)cc1", "electron_affinity_kcal_per_mol": 47.6}
{"radical": "O=C(O)[CH]CCC(=O)O", "anion": "O=C(O)[CH-]CCC(=O)O", "electron_affinity_kcal_per_mol": 49.7}
{"radical": "C#C[C](C=O)CCC=C", "anion": "C#C[C-](C=O)CCC=C", "electron_affinity_kcal_per_mol": 50.4}
{"radical": "C#C[C](C=O)CC(C)(C)C", "anion": "C#C[C-](C=O)CC(C)(C)C", "electron_affinity_kcal_per_mol": 50.5}
{"radical": "O=C(O)[CH]CC(F)(F)F", "anion": "O=C(O)[CH-]CC(F)(F)F", "electron_affinity_kcal_per_mol": 51.2}
{"radical": "C#CC[C](C=O)c1ccc(F)cc1", "anion": "C#CC[C-](C=O)c1ccc(F)cc1", "electron_affinity_kcal_per_mol": 53.2}
{"radical": "C#CC[C](C=O)Cc1ccc(C(F)(F)F)cc1", "anion": "C#CC[C-](C=O)Cc1ccc(C(F)(F)F)cc1", "electron_affinity_kcal_per_mol": 53.3}
{"radical": "O=CC[C](Cl)C(=O)O", "anion": "O=CC[C-](Cl)C(=O)O", "electron_affinity_kcal_per_mol": 53.6}
{"radical": "O=C(O)[CH]Cc1ccc([N+](=O)[O-])cc1", "anion": "O=C(O)[CH-]Cc1ccc([N+](=O)[O-])cc1", "electron_affinity_kcal_per_mol": 53.6}
{"radical": "C#CC([CH]C(=O)O)C=O", "anion": "C#CC(C=O)[CH-]C(=O)O", "electron_affinity_kcal_per_mol": 56.6}
{"radical": "C#C[C](C=O)CC(=O)O", "anion": "C#C[C-](C=O)CC(=O)O", "electron_affinity_kcal_per_mol": 70.2}
{"radical": "[C]#CCC(C=O)c1ccc(OC)cc1", "anion": "[C-]#CCC(C=O)c1ccc(OC)cc1", "electron_affinity_kcal_per_mol": 75.3}
{"radical": "[C]#CCC(C=O)OC", "anion": "[C-]#CCC(C=O)OC", "electron_affinity_kcal_per_mol": 76.0}
{"radical": "[C]#CC(C)C=O", "anion": "[C-]#CC(C)C=O", "electron_affinity_kcal_per_mol": 76.0}
{"radical": "[C]#CCC(C=O)c1ccc(F)cc1", "anion": "[C-]#CCC(C=O)c1ccc(F)cc1", "electron_affinity_kcal_per_mol": 78.0}
{"radical": "[C]#CC(C=O)CCC=C", "anion": "[C-]#CC(C=O)CCC=C", "electron_affinity_kcal_per_mol": 78.0}
{"radical": "[C]#CC(C=O)CC(C)(C)C", "anion": "[C-]#CC(C=O)CC(C)(C)C", "electron_affinity_kcal_per_mol": 78.1}
{"radical": "O=C[CH]C(Cl)C(=O)O", "anion": "O=C[CH-]C(Cl)C(=O)O", "electron_affinity_kcal_per_mol": 78.1}
{"radical": "[C]#CCC(C=O)Cc1ccc(C(F)(F)F)cc1", "anion": "[C-]#CCC(C=O)Cc1ccc(C(F)(F)F)cc1", "electron_affinity_kcal_per_mol": 81.8}
{"radical": "[C]#CC(C=O)CC(=O)O", "anion": "[C-]#CC(C=O)CC(=O)O", "electron_affinity_kcal_per_mol": 84.6}
{"radical": "[O]C(=O)CCC(F)(F)F", "anion": "O=C([O-])CCC(F)(F)F", "electron_affinity_kcal_per_mol": 87.4}
{"radical": "[O]C(=O)CCc1ccc([N+](=O)[O-])cc1", "anion": "O=C([O-])CCc1ccc([N+](=O)[O-])cc1", "electron_affinity_kcal_per_mol": 89.5}
{"radical": "C#CC(C=O)CC([O])=O", "anion": "C#CC(C=O)CC(=O)[O-]", "electron_affinity_kcal_per_mol": 90.1}
{"radical": "[O]C(=O)C(Cl)CC=O", "anion": "O=CCC(Cl)C(=O)[O-]", "electron_affinity_kcal_per_mol": 95.4}
{"radical": "[O]C(=O)CCCC(=O)O", "anion": "O=C([O-])CCCC(=O)O", "electron_affinity_kcal_per_mol": 99.4}